# Proton affinities, calculated (isolated molecules, 298.15 K, machine-learned potential, ±0.6 kcal/mol)

## CSc1cccc(C(=O)CCc2ccccc2)c1

ion formed: atom, proton affinity (kcal/mol)
CSc1cccc(C(=[OH+])CCc2ccccc2)c1: O, 211.4
C[SH+]c1cccc(C(=O)CCc2ccccc2)c1: S, 202.0

## COC(=O)C(NC(=O)c1ccccc1)C(C)=O

COC(=O)C(NC(=[OH+])c1ccccc1)C(C)=O: O, 221.3

## CC(=O)Oc1ccc(OC(C)=O)o1

CC(=O)Oc1ccc(OC(C)=[OH+])o1: O, 200.6